# Tautomers, calculated (isolated molecules, 298.15 K, from a machine-learned potential, ±0.5 kcal/mol)

tautomer A: tautomer B; ΔH (A to B) (kcal/mol); ΔG (A to B) (kcal/mol); B at equilibrium (%)
- O=C(O)Cc1ncccn1: O=C(O)C=C1N=CC=CN1; 9.5; 9.9; <1
- O=C(O)Cc1ncccn1: OC(O)=Cc1ncccn1; 8.7; 9.3; <1
- COC(=O)CNS(=O)(=O)CCO: COC(O)=CNS(=O)(=O)CCO; 21.9; 21.9; <1
- CC(=O)Cc1cccc(-c2cccs2)c1: C=C(O)Cc1cccc(-c2cccs2)c1; 11.3; 12.0; <1
- CC(=O)Cc1cccc(-c2cccs2)c1: CC(O)=Cc1cccc(-c2cccs2)c1; 7.2; 7.7; <1
- CN(CS)C(=O)CCl: CN(CS)C(O)=CCl; 20.5; 20.9; <1